Bonds broken and formed, calculated (gas phase, 298.15 K, bond dissociation enthalpies in kcal/mol, ±0.5 kcal/mol):

CN(C)C(C)(C)CC(=O)O + Br → O=C(O)CBr + CC(C)N(C)C: ΔH 13.0 kcal/mol
  broken: C-C in CN(C)C(C)(C)CC(=O)O 79.3, Br-H in Br 87.2
  formed: C-Br in O=C(O)CBr 62.0, C-H in CC(C)N(C)C 91.5

CN(C)C(C)(C)CC(F)(F)F + O → CN(C)C(C)(C)O + CC(F)(F)F: ΔH -0.9 kcal/mol
  broken: C-C in CN(C)C(C)(C)CC(F)(F)F 80.7, O-H in O 118.6
  formed: C-O in CN(C)C(C)(C)O 94.1, C-H in CC(F)(F)F 106.1

CN(C)C(C)(C)CC=O + [H][H] → CC(C)N(C)C + CC=O: ΔH -9.3 kcal/mol
  broken: C-C in CN(C)C(C)(C)CC=O 73.4, H-H in [H][H] 104.1
  formed: C-H in CC(C)N(C)C 91.5, C-H in CC=O 95.3

CN(C)C(C)(C)Cc1ccccc1 + Br → CC(C)(Br)Cc1ccccc1 + CNC: ΔH -3.6 kcal/mol
  broken: C-N in CN(C)C(C)(C)Cc1ccccc1 73.7, Br-H in Br 87.2
  formed: C-Br in CC(C)(Br)Cc1ccccc1 70.7, N-H in CNC 93.8

CN(C)CC(C)(C)C(=O)O + O → CC(C)(O)C(=O)O + CN(C)C: ΔH 9.0 kcal/mol
  broken: C-C in CN(C)CC(C)(C)C(=O)O 71.4, O-H in O 118.6
  formed: C-O in CC(C)(O)C(=O)O 88.6, C-H in CN(C)C 92.4